Tautomers (computed, gas phase, 298.15 K, ±0.2 to 0.6 kcal/mol)

tautomer A: tautomer B | ΔH (A to B) (kcal/mol) | ΔG (A to B) (kcal/mol)
N#CNC(N)=S: N#CN=C(N)S | 2.8 | 2.5
N#CNC(N)=S: N#CNC(=N)S | 11.7 | 11.1
N#Cc1ccc(NC(=S)NCF)cc1: N#Cc1ccc(N=C(S)NCF)cc1 | 5.4 | 4.7
N#Cc1ccc(NC(=S)NCF)cc1: N#Cc1ccc(NC(S)=NCF)cc1 | 9.5 | 9.4
NC(=S)NBr: NC(S)=NBr | 3.2 | 3.0
NC(=S)NBr: N=C(S)NBr | 13.3 | 13.3
NC(=S)NC(=O)O: NC(S)=NC(=O)O | 12.0 | 11.5
NC(=S)NC(=O)O: N=C(S)NC(=O)O | 12.9 | 12.1
NC(=S)NC(=O)O: NC(=S)N=C(O)O | 11.0 | 11.3
NC(=S)NC(=O)O: N=C(S)N=C(O)O | 20.9 | 21.1
NC(=S)NC(F)(F)F: N=C(S)NC(F)(F)F | 12.5 | 12.0
NC(=S)NC(F)(F)F: NC(S)=NC(F)(F)F | 6.3 | 6.2
NC(=S)NC1CC1: NC(S)=NC1CC1 | 11.6 | 11.5
NC(=S)NC1CC1: N=C(S)NC1CC1 | 12.8 | 12.5
NC(=S)NC1CCC1: N=C(S)NC1CCC1 | 10.8 | 10.7
NC(=S)NC1CCC1: NC(S)=NC1CCC1 | 10.9 | 11.0
NC(=S)NC1CO1: NC(S)=NC1CO1 | 9.1 | 9.1
NC(=S)NC1CO1: N=C(S)NC1CO1 | 12.3 | 12.1
NC(=S)NCC(=O)O: NC(S)=NCC(=O)O | 12.1 | 12.6
NC(=S)NCC(=O)O: N=C(S)NCC(=O)O | 11.1 | 11.8
NC(=S)NCC(=O)O: N=C(S)NC=C(O)O | 30.4 | 31.2
NC(=S)NCC(=O)O: NC(S)=NC=C(O)O | 30.0 | 29.8
NC(=S)NCCO: N=C(S)NCCO | 11.3 | 10.5
NC(=S)NCCO: NC(S)=NCCO | 10.8 | 10.4
NC(=S)NCCl: N=C(S)NCCl | 12.0 | 11.6
NC(=S)NCCl: NC(S)=NCCl | 9.9 | 9.9
NC(=S)NCF: N=C(S)NCF | 11.8 | 11.4
NC(=S)NCF: NC(S)=NCF | 11.4 | 11.4